Tautomers (computed, gas phase, 298.15 K, from a machine-learned potential, ±2 kJ/mol)

tautomer A,tautomer B,ΔH (A to B) (kJ/mol),ΔG (A to B) (kJ/mol)
NC(=O)c1csc(Br)n1,N=C(O)c1csc(Br)n1,53.7,55.3
NC(=O)c1csc(C(N)=O)n1,N=C(O)c1csc(C(=N)O)n1,103.8,108.6
NC(=O)c1csc(C(N)=O)n1,N=C(O)c1csc(C(N)=O)n1,51.1,53.6
NC(=O)c1csc(C(N)=O)n1,N=C(O)c1nc(C(N)=O)cs1,52.8,55.4
NC(=O)c1csc(C2CC2)n1,N=C(O)c1csc(C2CC2)n1,52.0,54.0